# Isomers, computed (gas phase, 298.15 K)

## C9H12N2OSi (±0.2 kcal/mol)

isomer	relative enthalpy (kcal/mol)
Nc1ccc(/C=N\C(=O)C[SiH3])cc1	3.3
Nc1ccc(/C=N/C(=O)C[SiH3])cc1	0.0

## C10H16O2 (±0.2 kcal/mol)

isomer	relative enthalpy (kcal/mol)
O=C(O)C[C@@H]1C[C@@H]2CCC[C@H]1C2	1.2
O=C(O)C[C@@H]1C[C@H]2CCC[C@@H]1C2	0.0

## C8H10N2O (±0.5 kcal/mol)

isomer	relative enthalpy (kcal/mol)
C/N=N/COc1ccccc1	58.9
N#C[C@@H](CCN)c1ccco1	39.2
C=CCc1cc(C(C)=O)n[nH]1	37.9
c1ncc2c(n1)OCCCC2	22.2
CC(=O)c1ccc(CN)cn1	19.4
CCNC(=O)c1cccnc1	9.5
NCc1cccc(C(N)=O)c1	3.2
CC(=O)Nc1ccccc1N	0.0

## C11H17OP (±0.2 kcal/mol)

isomer	relative enthalpy (kcal/mol)
C=C[C@@H](C#CC)OC/C=C\P(C)C	0.8
C=C[C@@H](C#CC)OC/C=C/P(C)C	0.0

## C8H9ClO2S (±0.5 kcal/mol)

isomer	relative enthalpy (kcal/mol)
COCSc1ccc(Cl)cc1O	7.7
CS(=O)(=O)c1ccc(CCl)cc1	3.1
CS(=O)(=O)c1cccc(CCl)c1	3.0
Cc1ccc(Cl)cc1S(C)(=O)=O	2.7
CS(=O)(=O)Cc1ccc(Cl)cc1	0.0

## C3H5FOS (±0.16 kcal/mol)

isomer	relative enthalpy (kcal/mol)
O[C@@H](F)/C=C\S	0.5
O[C@@H](F)/C=C/S	0.0

## C13H18FN3OS (±0.3 kcal/mol)

isomer	relative enthalpy (kcal/mol)
C[C@@]1(NN)[C@H](CC(=O)c2cccnc2)CCS[C@@H]1F	2.7
C[C@@]1(NN)[C@H](CC(=O)c2cccnc2)CCS[C@H]1F	2.5
C[C@@]1(NN)[C@@H](CC(=O)c2cccnc2)CCS[C@H]1F	0.7
C[C@@]1(NN)[C@@H](CC(=O)c2cccnc2)CCS[C@@H]1F	0.0

## C11H14O (±0.5 kcal/mol)

isomer	relative enthalpy (kcal/mol)
CCc1cc(O)ccc1C1CC1	23.4
CC(=O)c1ccc(C(C)C)cc1	0.0